**Vibrations (calculated, gas phase, harmonic)**

NC=C=Cc1ccc([N+](=O)[O-])cc1, C9H8N2O2

Harmonic vibrations (cm^-1): 33, 52, 58, 100, 154, 208, 227, 297, 324, 328, 376, 419, 487, 514, 530, 605, 638, 674, 691, 707, 758, 808, 818, 851, 873, 879, 913, 983, 986, 1001, 1033, 1121, 1133, 1172, 1195, 1228, 1231, 1307, 1339, 1361, 1385, 1436, 1495, 1535, 1582, 1645, 1652, 1657, 2012, 3127, 3164, 3187, 3192, 3234, 3235, 3550, 3655
Zero-point energy: 414 kJ/mol
Entropy at 298.15 K (vibrations below 60 cm^-1 counted as 60): 452.4 J/(mol K)
Rotational constants (GHz): 2.420, 0.329, 0.295

N#Cc1cccc(/C=C/C(F)F)c1, C10H7F2N

Harmonic vibrations (cm^-1): 16, 69, 82, 91, 142, 155, 254, 261, 328, 381, 414, 460, 496, 507, 552, 613, 620, 637, 696, 749, 808, 857, 921, 933, 937, 990, 1004, 1015, 1087, 1098, 1118, 1168, 1182, 1196, 1253, 1294, 1314, 1340, 1352, 1372, 1416, 1465, 1526, 1630, 1649, 1720, 2283, 3102, 3148, 3188, 3193, 3196, 3207, 3218
Zero-point energy: 381 kJ/mol
Entropy at 298.15 K (vibrations below 60 cm^-1 counted as 60): 449.6 J/(mol K)
Rotational constants (GHz): 2.104, 0.293, 0.270

N#Cc1cccc(/C=C\C(F)F)c1, C10H7F2N

Harmonic vibrations (cm^-1): 31, 67, 96, 117, 138, 191, 219, 322, 376, 388, 434, 461, 493, 534, 550, 593, 625, 687, 709, 752, 771, 827, 910, 925, 953, 1000, 1010, 1015, 1063, 1090, 1124, 1143, 1172, 1195, 1234, 1267, 1321, 1349, 1372, 1390, 1434, 1478, 1521, 1626, 1648, 1706, 2283, 3114, 3163, 3194, 3195, 3196, 3207, 3218
Zero-point energy: 382 kJ/mol
Entropy at 298.15 K (vibrations below 60 cm^-1 counted as 60): 441.6 J/(mol K)
Rotational constants (GHz): 1.994, 0.361, 0.330